**Conformers (computed, gas phase, atoms numbered as in the SMILES, hydrogens last, ±0.1 kcal/mol)**

C[C@@H](O)/C=C\C(=O)c1ccccc1

| conformer | shape | ΔE (kcal/mol) |
| --- | --- | --- |
| 1 | C1-C2-O3-H18 -171°; C1-C2-C4-C5 162°; C4-C5-C6-O7 29°; C5-C6-C8-C9 17°; hydrogen bond O3-H···O7 2.02 Å | 0.00 |
| 2 | C1-C2-O3-H18 64°; C1-C2-C4-C5 -98°; C4-C5-C6-O7 24°; C5-C6-C8-C9 -160°; hydrogen bond O3-H···O7 1.85 Å | 1.47 |
| 3 | C1-C2-O3-H18 66°; C1-C2-C4-C5 -73°; C4-C5-C6-O7 -13°; C5-C6-C8-C9 161°; hydrogen bond O3-H···O7 1.81 Å | 1.73 |
| 4 | C1-C2-O3-H18 -172°; C1-C2-C4-C5 99°; C4-C5-C6-O7 -25°; C5-C6-C8-C9 163° | 1.80 |

CN(C)[C@@H](CC(=O)O)C(=O)NCS

| conformer | shape | ΔE (kcal/mol) |
| --- | --- | --- |
| 1 | C1-N2-C4-C5 68°; N2-C4-C5-C6 67°; C4-C5-C6-O7 -115°; C5-C6-O8-H23 -2°; N2-C4-C9-O10 -153°; hydrogen bond O8-H···O10 1.77 Å | 0.00 |
| 2 | C1-N2-C4-C5 176°; N2-C4-C5-C6 -157°; C4-C5-C6-O7 7°; C5-C6-O8-H23 -179°; N2-C4-C9-O10 -40°; hydrogen bond N11-H···O7 2.17 Å | 2.11 |
| 3 | C1-N2-C4-C5 66°; N2-C4-C5-C6 53°; C4-C5-C6-O7 152°; C5-C6-O8-H23 1°; N2-C4-C9-O10 128°; hydrogen bond O8-H···N2 1.72 Å | 3.14 |
| 4 | C1-N2-C4-C5 73°; N2-C4-C5-C6 -169°; C4-C5-C6-O7 17°; C5-C6-O8-H23 -179°; N2-C4-C9-O10 -110° | 3.41 |